Relaxed molecules, calculated positions (pm). Atoms in the order of the SMILES, hydrogens last

atom,x (pm),y (pm),z (pm)
N1,311.4,-151.4,93.4
C2,204.0,-194.7,93.4
C3,69.8,-250.5,95.7
N4,-24.7,-215.9,18.2
C5,-2.2,-110.7,-79.3
C6,-78.5,13.0,-36.8
C7,-27.3,93.0,85.1
C8,-64.9,222.3,9.3
C9,-62.0,140.8,-121.9
H10,52.2,-326.9,170.5
H11,-40.7,-146.7,-174.7
H12,104.0,-86.2,-91.3
H13,-184.1,-11.4,-24.4
H14,80.9,83.4,94.9
H15,-73.8,74.5,181.6
H16,2.3,307.3,17.7
H17,-166.1,254.2,33.5
H18,36.9,144.1,-167.8
H19,-137.3,161.8,-197.5

Bonds of each atom but hydrogen, with their lengths:
N1: C2 115.8
C2: N1 115.8, C3 145.4
C3: C2 145.4, N4 127.0, H10 108.4
N4: C3 127.0, C5 145.2
C5: N4 145.2, C6 151.4, H11 109.0, H12 109.6
C6: C5 151.4, C7 154.5, C9 154.4, H13 109.1
C7: C6 154.5, C8 154.5, H14 109.1, H15 108.7
C8: C7 154.5, C9 154.5, H16 108.7, H17 108.8
C9: C6 154.4, C8 154.5, H18 109.1, H19 108.7

Double bond: C3=N4
Triple bond: N1#C2

SMILES: N#C/C=N\CC1CCC1

---

atom,x (pm),y (pm),z (pm)
C1,425.8,294.8,-241.0
C2,377.3,224.3,-156.2
C3,314.6,138.9,-55.6
C4,168.3,112.6,-89.1
C5,99.8,24.8,12.3
O6,161.0,-17.9,110.7
C7,-40.0,-7.4,-9.9
C8,-106.7,-85.5,78.5
O9,-53.6,-137.5,187.9
C10,-251.3,-117.6,54.0
O11,-312.2,-77.0,-41.7
O12,-302.0,-194.8,149.5
C13,-440.1,-228.4,130.8
H14,469.8,356.9,-314.9
H15,368.3,44.4,-48.6
H16,322.0,185.8,42.5
H17,158.9,65.1,-187.1
H18,112.7,206.4,-96.1
H19,-92.8,30.0,-96.1
H20,40.5,-107.0,188.4
H21,-466.1,-291.0,215.3
H22,-453.2,-282.0,37.2
H23,-500.6,-138.2,129.3

Bonds of each atom but hydrogen, with their lengths:
C1: C2 120.5, H14 106.1
C2: C1 120.5, C3 146.1
C3: C2 146.1, C4 152.4, H15 108.9, H16 109.0
C4: C3 152.4, C5 150.6, H17 109.3, H18 109.3
C5: C4 150.6, O6 123.5, C7 145.2
O6: C5 123.5
C7: C5 145.2, C8 135.5, H19 107.8
C8: C7 135.5, O9 132.3, C10 150.1
O9: C8 132.3, H20 98.9
C10: C8 150.1, O11 120.5, O12 132.9
O11: C10 120.5
O12: C10 132.9, C13 143.4
C13: O12 143.4, H21 108.3, H22 108.7, H23 108.6

Double bonds: C5=O6, C7=C8, C10=O11
Triple bond: C1#C2

SMILES: C#CCCC(=O)/C=C(\O)C(=O)OC

---

atom,x (pm),y (pm),z (pm)
C1,-291.2,63.5,254.6
C2,-281.1,-67.3,183.0
C3,-188.0,-104.7,94.0
C4,-76.4,-23.1,48.5
N5,6.5,-68.7,-37.3
C6,113.8,18.1,-78.0
C7,256.4,-40.6,-72.1
C8,286.2,30.6,-205.8
C9,133.8,35.9,-230.0
H10,-385.4,112.7,230.3
H11,-290.9,47.6,362.5
H12,-210.3,131.7,230.3
H13,-358.7,-139.3,206.4
H14,-192.9,-203.2,49.5
H15,-65.3,78.0,89.0
H16,109.9,115.6,-27.7
H17,317.3,-16.9,14.8
H18,251.3,-148.6,-85.2
H19,327.7,130.0,-189.9
H20,347.2,-22.0,-278.8
H21,90.9,124.3,-276.7
H22,98.8,-53.5,-281.4

Bonds of each atom but hydrogen, with their lengths:
C1: C2 149.5, H10 109.0, H11 109.1, H12 108.6
C2: C1 149.5, C3 134.1, H13 108.4
C3: C2 134.1, C4 145.5, H14 108.2
C4: C3 145.5, N5 127.7, H15 109.5
N5: C4 127.7, C6 143.9
C6: N5 143.9, C7 154.3, C9 154.3, H16 109.8
C7: C6 154.3, C8 154.4, H17 108.7, H18 108.9
C8: C7 154.4, C9 154.4, H19 108.9, H20 108.7
C9: C6 154.3, C8 154.4, H21 108.8, H22 108.9

Double bonds: C2=C3, C4=N5

SMILES: C/C=C\C=N\C1CCC1

---

atom,x (pm),y (pm),z (pm)
C1,38.3,-147.5,261.4
O2,-16.8,-73.4,153.3
C3,39.0,-97.7,27.4
C4,-36.8,-11.1,-73.1
C5,-31.4,143.4,-73.3
C6,-147.0,187.5,-163.8
C7,-52.8,204.4,65.0
C8,97.8,197.8,-134.4
O9,29.5,-234.6,-7.5
C10,-101.7,-286.8,-20.0
C11,191.7,-81.6,29.5
F12,228.4,30.3,96.9
F13,239.6,-71.4,-96.6
H14,46.5,-253.4,236.6
H15,136.0,-108.7,290.3
H16,-30.4,-135.0,344.4
H17,-141.3,-38.6,-57.9
H18,-8.4,-46.4,-172.4
H19,-243.1,155.6,-123.0
H20,-148.6,296.2,-172.8
H21,-136.8,145.4,-264.0
H22,-144.5,167.0,110.8
H23,-60.8,312.8,55.6
H24,29.6,181.7,132.2
H25,115.9,154.0,-232.7
H26,184.5,178.5,-72.2
H27,89.0,305.9,-146.8
H28,-91.1,-394.9,-19.2
H29,-164.7,-255.9,63.5
H30,-148.3,-256.5,-113.8
H31,239.1,-167.3,76.9

Bonds of each atom but hydrogen, with their lengths:
C1: O2 142.2, H14 109.1, H15 109.0, H16 108.5
O2: C1 142.2, C3 139.8
C3: O2 139.8, C4 152.8, O9 141.6, C11 153.6
C4: C3 152.8, C5 154.6, H17 109.1, H18 109.1
C5: C4 154.6, C6 153.3, C7 152.7, C8 152.9
C6: C5 153.3, H19 109.2, H20 109.1, H21 109.2
C7: C5 152.7, H22 109.1, H23 109.1, H24 108.7
C8: C5 152.9, H25 109.1, H26 108.4, H27 109.2
O9: C3 141.6, C10 141.8
C10: O9 141.8, H28 108.6, H29 109.1, H30 109.0
C11: C3 153.6, F12 135.7, F13 135.3, H31 108.8
F12: C11 135.7
F13: C11 135.3

SMILES: COC(CC(C)(C)C)(OC)C(F)F

---

atom,x (pm),y (pm),z (pm)
C1,359.6,34.8,-345.5
C2,245.3,-59.2,-318.0
O3,217.1,-152.5,-389.8
N4,171.9,-29.3,-204.9
C5,60.8,-102.3,-167.2
C6,-12.4,-76.4,-57.7
C7,-126.4,-160.2,-25.3
N8,-206.0,-149.2,74.5
C9,-190.5,-40.8,163.3
C10,-155.0,-65.8,295.9
C11,-143.8,39.3,386.1
C12,-170.3,169.8,345.9
C13,-208.2,194.6,214.4
C14,-218.1,90.1,123.2
H15,439.2,-20.6,-394.4
H16,325.2,112.6,-413.6
H17,397.6,82.0,-255.2
H18,200.6,48.1,-147.7
H19,37.9,-183.4,-234.8
H20,13.0,5.6,8.4
H21,-144.9,-243.5,-92.9
H22,-136.4,-167.8,326.7
H23,-115.2,18.9,488.3
H24,-162.6,251.1,416.6
H25,-230.3,295.5,182.5
H26,-248.5,108.7,21.1

Bonds of each atom but hydrogen, with their lengths:
C1: C2 150.5, H15 108.6, H16 109.0, H17 108.7
C2: C1 150.5, O3 121.1, N4 138.1
O3: C2 121.1
N4: C2 138.1, C5 138.2, H18 100.4
C5: N4 138.2, C6 134.2, H19 108.0
C6: C5 134.2, C7 145.1, H20 108.3
C7: C6 145.1, N8 128.1, H21 108.9
N8: C7 128.1, C9 141.0
C9: N8 141.0, C10 139.5, C14 139.7
C10: C9 139.5, C11 139.0, H22 108.2
C11: C10 139.0, C12 139.1, H23 108.1
C12: C11 139.1, C13 139.1, H24 108.0
C13: C12 139.1, C14 139.1, H25 108.1
C14: C9 139.7, C13 139.1, H26 108.1

Double bonds: C2=O3, C5=C6, C7=N8
Aromatic bonds: C9:C10, C9:C14, C10:C11, C11:C12, C12:C13, C13:C14

SMILES: CC(=O)N/C=C/C=N\c1ccccc1

---

atom,x (pm),y (pm),z (pm)
C1,-137.9,202.3,413.4
O2,-163.7,75.0,357.5
C3,-112.6,50.9,233.8
C4,-138.1,-75.6,180.8
C5,-89.7,-109.4,55.8
C6,-14.3,-19.1,-20.2
C7,37.9,-60.4,-151.2
C8,152.4,-13.0,-201.5
O9,208.6,-41.1,-322.2
C10,136.5,-124.6,-409.2
S11,140.5,-300.8,-367.2
C12,7.8,107.6,33.1
C13,-39.7,143.2,159.3
H14,-183.6,201.7,511.8
H15,-30.7,220.2,423.2
H16,-182.3,281.7,353.1
H17,-195.7,-145.7,239.5
H18,-109.2,-208.3,16.4
H19,-18.8,-136.2,-203.7
H20,214.9,55.9,-146.6
H21,31.2,-96.1,-411.8
H22,180.6,-110.5,-507.2
H23,265.7,-321.7,-408.8
H24,61.1,181.7,-24.8
H25,-20.8,242.6,196.6

Bonds of each atom but hydrogen, with their lengths:
C1: O2 141.4, H14 108.5, H15 109.1, H16 109.1
O2: C1 141.4, C3 136.0
C3: O2 136.0, C4 139.5, C13 139.2
C4: C3 139.5, C5 138.2, H17 108.1
C5: C4 138.2, C6 140.1, H18 108.2
C6: C5 140.1, C7 146.9, C12 139.2
C7: C6 146.9, C8 133.7, H19 108.2
C8: C7 133.7, O9 136.1, H20 108.0
O9: C8 136.1, C10 140.5
C10: O9 140.5, S11 181.2, H21 109.1, H22 108.4
S11: C10 181.2, H23 133.6
C12: C6 139.2, C13 139.5, H24 108.1
C13: C3 139.2, C12 139.5, H25 107.8

Double bond: C7=C8
Aromatic bonds: C3:C4, C3:C13, C4:C5, C5:C6, C6:C12, C12:C13

SMILES: COc1ccc(/C=C/OCS)cc1